Bond strengths, computed (gas phase, 298.15 K, from a machine-learned potential, ±2 kJ/mol)

[N-]=[N+]=Nc1ccc(Br)cc1:

bond  radicals formed                                  bond dissociation enthalpy (kJ/mol)
C-N   [N]=[N+]=[N-] + Brc1cc[c]cc1                     370.2
C-Br  [N-]=[N+]=Nc1cc[c]cc1 + bromine atom ([Br])      344.6
C-H   [N-]=[N+]=Nc1[c]cc(Br)cc1 + hydrogen atom ([H])  476.4
C-H   [N-]=[N+]=Nc1c[c]c(Br)cc1 + hydrogen atom ([H])  478.3

ClCCc1cccc(Br)c1:

bond  radicals formed                            bond dissociation enthalpy (kJ/mol)
C-Cl  chlorine atom ([Cl]) + [CH2]Cc1cccc(Br)c1  356.3
C-C   [CH2]Cl + [CH2]c1cccc(Br)c1                320.7
C-C   [CH2]CCl + Brc1c[c]ccc1                    429.6
C-Br  ClCCc1c[c]ccc1 + bromine atom ([Br])       343.2
C-H   Cl[CH]Cc1cccc(Br)c1 + hydrogen atom ([H])  410.4
C-H   ClC[CH]c1cccc(Br)c1 + hydrogen atom ([H])  370.4
C-H   ClCCc1[c]ccc(Br)c1 + hydrogen atom ([H])   474.4
C-H   ClCCc1c[c]cc(Br)c1 + hydrogen atom ([H])   472.2
C-H   ClCCc1cc[c]c(Br)c1 + hydrogen atom ([H])   478.6
C-H   ClCCc1[c]c(Br)ccc1 + hydrogen atom ([H])   476.8